Reaction energies, calculated (isolated molecules, 298.15 K, ±4 kJ/mol)

reaction: type; ΔH (kJ/mol)
- CCCSSCc1cccs1 + CO → OCCCSSCc1cccs1 + C: reverse of the exchange of groups with methane; -28.7
- O=[N+]([O-])c1ccsc1CSSCCCO + O → OCCCSSCc1cccs1 + O[N+](=O)[O-]: reverse of the nitration of the aromatic ring with nitric acid; 120.0
- CC + CC(COc1ccccc1)c1cnccn1 → CC(Oc1ccccc1)C(C)c1cnccn1 + C: reverse of the exchange of groups with methane; -25.6
- CC(Oc1ccccc1)C(C)c1nccnc1[N+](=O)[O-] + O → CC(Oc1ccccc1)C(C)c1cnccn1 + O[N+](=O)[O-]: reverse of the nitration of the aromatic ring with nitric acid; 109.4